**Vibrations, computed (isolated molecules, harmonic)**

C[C@H](CC(N)=O)c1cccc(S)c1, C10H13NOS

Harmonic vibrations (cm^-1): 23, 32, 57, 116, 133, 160, 173, 186, 244, 262, 315, 325, 334, 401, 430, 450, 460, 546, 568, 580, 610, 690, 710, 725, 797, 827, 876, 898, 906, 929, 937, 955, 989, 1014, 1043, 1088, 1102, 1120, 1142, 1145, 1189, 1205, 1234, 1288, 1311, 1341, 1346, 1378, 1410, 1416, 1467, 1482, 1503, 1511, 1517, 1623, 1631, 1640, 1762, 2717, 3038, 3040, 3064, 3096, 3112, 3122, 3176, 3178, 3188, 3202, 3597, 3736
Zero-point energy: 555 kJ/mol
Entropy at 298.15 K (vibrations below 60 cm^-1 counted as 60): 484.7 J/(mol K)
Rotational constants (GHz): 0.923, 0.506, 0.400

CS[C@]1(Cl)[C@H](Cl)c2ocnc2[C@@H]1C(F)(F)F, C8H6Cl2F3NOS

Harmonic vibrations (cm^-1): 61, 64, 92, 101, 128, 132, 150, 183, 191, 219, 240, 260, 268, 291, 326, 366, 395, 404, 522, 546, 581, 647, 663, 683, 730, 737, 763, 803, 828, 853, 864, 908, 948, 979, 983, 998, 1042, 1090, 1141, 1173, 1202, 1224, 1243, 1270, 1298, 1308, 1356, 1361, 1403, 1433, 1475, 1492, 1524, 1694, 3054, 3109, 3144, 3151, 3155, 3292
Zero-point energy: 362 kJ/mol
Entropy at 298.15 K (vibrations below 60 cm^-1 counted as 60): 513.8 J/(mol K)
Rotational constants (GHz): 0.484, 0.404, 0.331

CS[C@@]1(Cl)[C@H](C(F)(F)F)c2ncoc2[C@H]1Cl, C8H6Cl2F3NOS

Harmonic vibrations (cm^-1): 41, 64, 94, 100, 119, 138, 150, 177, 181, 220, 224, 260, 276, 303, 324, 337, 397, 418, 525, 542, 602, 649, 663, 688, 720, 738, 772, 777, 827, 853, 889, 899, 950, 978, 984, 1000, 1036, 1090, 1131, 1169, 1217, 1227, 1262, 1269, 1297, 1310, 1355, 1367, 1409, 1430, 1474, 1492, 1520, 1691, 3050, 3053, 3149, 3152, 3155, 3290
Zero-point energy: 362 kJ/mol
Entropy at 298.15 K (vibrations below 60 cm^-1 counted as 60): 515.2 J/(mol K)
Rotational constants (GHz): 0.469, 0.435, 0.287

C[Si](C)(C)C(=O)[C@H]1CCCN1, C8H17NOSi

Harmonic vibrations (cm^-1): 28, 53, 68, 108, 132, 145, 160, 164, 170, 193, 200, 218, 277, 294, 328, 387, 557, 596, 631, 683, 686, 703, 712, 748, 769, 788, 829, 852, 868, 870, 896, 911, 933, 945, 983, 1048, 1053, 1097, 1161, 1197, 1211, 1271, 1288, 1289, 1290, 1297, 1319, 1341, 1350, 1372, 1456, 1460, 1461, 1468, 1470, 1478, 1489, 1495, 1502, 1520, 1686, 3018, 3028, 3029, 3030, 3032, 3050, 3054, 3097, 3107, 3109, 3111, 3114, 3115, 3116, 3121, 3125, 3486
Zero-point energy: 632 kJ/mol
Entropy at 298.15 K (vibrations below 60 cm^-1 counted as 60): 496.5 J/(mol K)
Rotational constants (GHz): 1.692, 0.573, 0.536

O=C(c1ccccn1)N1CCCN1, C9H11N3O

Harmonic vibrations (cm^-1): 37, 76, 88, 110, 178, 218, 255, 300, 329, 383, 413, 472, 599, 611, 625, 696, 719, 757, 778, 823, 877, 907, 915, 929, 940, 979, 984, 1002, 1012, 1015, 1050, 1068, 1114, 1162, 1163, 1168, 1215, 1235, 1251, 1276, 1293, 1318, 1330, 1356, 1370, 1443, 1468, 1494, 1498, 1507, 1522, 1531, 1617, 1641, 1703, 3054, 3058, 3065, 3112, 3127, 3135, 3174, 3193, 3211, 3221, 3472
Zero-point energy: 518 kJ/mol
Entropy at 298.15 K (vibrations below 60 cm^-1 counted as 60): 433.7 J/(mol K)
Rotational constants (GHz): 1.893, 0.509, 0.436

COC(=O)[C@H]1N[C@H](C(=O)Nc2ccccc2CO)CCC[C@H]1O, C16H22N2O5

Harmonic vibrations (cm^-1): 10, 29, 32, 46, 69, 80, 90, 116, 124, 142, 159, 164, 168, 192, 208, 251, 264, 272, 289, 296, 335, 342, 352, 378, 383, 420, 434, 457, 473, 520, 532, 550, 592, 608, 618, 658, 666, 713, 726, 741, 756, 760, 774, 809, 827, 859, 864, 877, 885, 892, 920, 950, 961, 974, 977, 992, 1003, 1024, 1031, 1068, 1068, 1070, 1084, 1125, 1129, 1167, 1176, 1179, 1186, 1198, 1202, 1215, 1222, 1227, 1245, 1254, 1282, 1291, 1307, 1318, 1321, 1329, 1347, 1360, 1364, 1374, 1383, 1391, 1403, 1408, 1418, 1444, 1478, 1479, 1491, 1494, 1496, 1501, 1507, 1510, 1518, 1522, 1578, 1640, 1660, 1751, 1799, 3019, 3020, 3027, 3041, 3047, 3051, 3069, 3078, 3084, 3087, 3090, 3097, 3154, 3172, 3182, 3191, 3209, 3246, 3553, 3554, 3694, 3826
Zero-point energy: 994 kJ/mol
Entropy at 298.15 K (vibrations below 60 cm^-1 counted as 60): 645.1 J/(mol K)
Rotational constants (GHz): 0.454, 0.135, 0.114